# Electron affinities of radicals, calculated (gas phase, 298.15 K, machine-learned potential, ±0.5 kcal/mol)

| radical | anion | electron affinity (kcal/mol) |
| --- | --- | --- |
| COc1cc([NH])ccc1Cl | COc1cc([NH-])ccc1Cl | 42.7 |
| [CH2]S(=O)(=O)c1ccc2c(SC)c[nH]c2c1 | [CH2-]S(=O)(=O)c1ccc2c(SC)c[nH]c2c1 | 54.1 |
| [CH2]S(=O)(=O)c1cccc(C=CCC(F)(F)F)c1 | [CH2-]S(=O)(=O)c1cccc(C=CCC(F)(F)F)c1 | 58.2 |
| C#Cc1cccc2c1[N]C(Br)=C2 | C#Cc1cccc2cc(Br)[n-]c12 | 69.4 |
| CSC1=C[N]c2cc(S(C)(=O)=O)ccc21 | CSc1c[n-]c2cc(S(C)(=O)=O)ccc12 | 69.8 |
| [C]#Cc1ccc(OC)nc1 | [C-]#Cc1ccc(OC)nc1 | 73.8 |
| C=CC(CCl)OC=CB([O])O | C=CC(CCl)OC=CB([O-])O | 74.6 |
| [C]#Cc1cccc2cc(Br)[nH]c12 | [C-]#Cc1cccc2cc(Br)[nH]c12 | 77.7 |